Relaxed molecules: calculated positions (Å); atoms in the order of the SMILES, hydrogens last

Cc1ccc(CSCF)cc1

atom x y z
C1 0.955 -3.089 1.290
C2 0.426 -1.729 0.930
C3 -0.510 -1.570 -0.089
C4 -1.021 -0.314 -0.401
C5 -0.605 0.817 0.297
C6 -1.135 2.170 -0.063
S7 0.042 3.186 -1.013
C8 0.300 2.106 -2.401
F9 -0.836 1.988 -3.190
C10 0.339 0.663 1.312
C11 0.842 -0.592 1.624
H12 1.969 -3.025 1.679
H13 0.335 -3.555 2.056
H14 0.961 -3.749 0.424
H15 -0.842 -2.436 -0.647
H16 -1.747 -0.210 -1.199
H17 -1.340 2.764 0.827
H18 -2.055 2.091 -0.638
H19 1.095 2.539 -3.003
H20 0.566 1.105 -2.067
H21 0.687 1.533 1.853
H22 1.574 -0.692 2.417

Bonds of each atom but hydrogen, with their lengths:
C1: C2 1.503, H12 1.088, H13 1.090, H14 1.089
C2: C1 1.503, C3 1.393, C11 1.396
C3: C2 1.393, C4 1.391, H15 1.082
C4: C3 1.391, C5 1.393, H16 1.084
C5: C4 1.393, C6 1.497, C10 1.395
C6: C5 1.497, S7 1.822, H17 1.089, H18 1.088
S7: C6 1.822, C8 1.778
C8: S7 1.778, F9 1.388, H19 1.087, H20 1.088
F9: C8 1.388
C10: C5 1.395, C11 1.388, H21 1.082
C11: C2 1.396, C10 1.388, H22 1.084

Aromatic bonds: C2:C3, C2:C11, C3:C4, C4:C5, C5:C10, C10:C11

ClC1=C[C@@H](c2ccccc2)C1

atom x y z
Cl1 4.405 -0.255 0.893
C2 2.797 -0.629 0.443
C3 1.757 -1.148 1.099
C4 0.866 -1.101 -0.133
C5 -0.363 -0.241 -0.062
C6 -0.331 0.997 0.583
C7 -1.460 1.803 0.624
C8 -2.644 1.382 0.024
C9 -2.687 0.151 -0.617
C10 -1.552 -0.655 -0.658
C11 2.106 -0.482 -0.883
H12 1.589 -1.478 2.113
H13 0.610 -2.089 -0.518
H14 0.586 1.326 1.058
H15 -1.420 2.759 1.128
H16 -3.523 2.009 0.058
H17 -3.602 -0.188 -1.083
H18 -1.591 -1.615 -1.157
H19 1.950 0.541 -1.219
H20 2.509 -1.089 -1.693

Bonds of each atom but hydrogen, with their lengths:
Cl1: C2 1.711
C2: Cl1 1.711, C3 1.335, C11 1.502
C3: C2 1.335, C4 1.521, H12 1.079
C4: C3 1.521, C5 1.502, C11 1.576, H13 1.091
C5: C4 1.502, C6 1.396, C10 1.393
C6: C5 1.396, C7 1.388, H14 1.084
C7: C6 1.388, C8 1.393, H15 1.081
C8: C7 1.393, C9 1.389, H16 1.080
C9: C8 1.389, C10 1.393, H17 1.081
C10: C5 1.393, C9 1.393, H18 1.083
C11: C2 1.502, C4 1.576, H19 1.088, H20 1.089

Double bond: C2=C3
Aromatic bonds: C5:C6, C5:C10, C6:C7, C7:C8, C8:C9, C9:C10

C4 [C@@H]: H13, C5, C11 clockwise seen from C3

C/N=C(/C[Si](C)(C)C)C(C)=O

atom x y z
C1 2.770 -0.861 1.572
N2 1.704 -1.230 0.658
C3 1.168 -0.338 -0.075
C4 0.015 -0.671 -0.962
Si5 -1.679 -0.254 -0.199
C6 -2.910 -1.424 -0.978
C7 -2.154 1.506 -0.591
C8 -1.586 -0.522 1.641
C9 1.592 1.117 -0.080
C10 2.733 1.483 -0.988
O11 1.000 1.930 0.598
H12 2.455 -1.116 2.583
H13 3.050 0.196 1.564
H14 3.648 -1.465 1.348
H15 0.099 -0.156 -1.924
H16 0.035 -1.746 -1.147
H17 -2.928 -1.313 -2.064
H18 -2.663 -2.462 -0.752
H19 -3.919 -1.231 -0.609
H20 -2.194 1.672 -1.669
H21 -1.442 2.210 -0.161
H22 -3.141 1.734 -0.186
H23 -1.177 -1.507 1.872
H24 -0.939 0.226 2.099
H25 -2.574 -0.446 2.098
H26 3.622 0.921 -0.701
H27 2.488 1.194 -2.010
H28 2.925 2.551 -0.934

Bonds of each atom but hydrogen, with their lengths:
C1: N2 1.452, H12 1.089, H13 1.093, H14 1.089
N2: C1 1.452, C3 1.273
C3: N2 1.273, C4 1.492, C9 1.516
C4: C3 1.492, Si5 1.904, H15 1.094, H16 1.091
Si5: C4 1.904, C6 1.868, C7 1.865, C8 1.862
C6: Si5 1.868, H17 1.092, H18 1.091, H19 1.092
C7: Si5 1.865, H20 1.091, H21 1.090, H22 1.091
C8: Si5 1.862, H23 1.091, H24 1.090, H25 1.091
C9: C3 1.516, C10 1.503, O11 1.213
C10: C9 1.503, H26 1.090, H27 1.090, H28 1.086
O11: C9 1.213

Double bonds: N2=C3, C9=O11

N2=C3 E: C1 and C4 on opposite sides